Computed enthalpies of homolysis (gas phase, 298.15 K, from a machine-learned potential, ±2 kJ/mol)

N#Cc1ccc(C2CCCC2=O)cc1:

| bond | radicals formed | enthalpy of homolysis (kJ/mol) |
| --- | --- | --- |
| C-C | [C]#N + O=C1CCCC1c1cc[c]cc1 | 562.4 |
| C-H | N#Cc1[c]cc(C2CCCC2=O)cc1 + hydrogen atom, [H] | 478.5 |
| C-H | N#Cc1c[c]c(C2CCCC2=O)cc1 + hydrogen atom, [H] | 470.0 |
| C-H | N#Cc1ccc(C2C[CH]CC2=O)cc1 + hydrogen atom, [H] | 412.5 |
| C-H | N#Cc1ccc(C2[CH]CCC2=O)cc1 + hydrogen atom, [H] | 412.1 |
| C-C | N#Cc1cc[c]cc1 + O=C1[CH]CCC1 | 394.8 |
| C-H | N#Cc1ccc(C2CC[CH]C2=O)cc1 + hydrogen atom, [H] | 382.8 |
| C-H | N#Cc1ccc([C]2CCCC2=O)cc1 + hydrogen atom, [H] | 334.1 |

NC(=O)C1CCC(C2CCC2)C1=O:

| bond | radicals formed | enthalpy of homolysis (kJ/mol) |
| --- | --- | --- |
| N-H | [NH]C(=O)C1CCC(C2CCC2)C1=O + hydrogen atom, [H] | 476.6 |
| C-N | amino radical, [NH2] + O=[C]C1CCC(C2CCC2)C1=O | 431.5 |
| C-H | NC(=O)C1CCC(C2[CH]CC2)C1=O + hydrogen atom, [H] | 420.6 |
| C-H | NC(=O)C1CCC(C2C[CH]C2)C1=O + hydrogen atom, [H] | 420.0 |
| C-H | NC(=O)C1[CH]CC(C2CCC2)C1=O + hydrogen atom, [H] | 419.1 |
| C-H | NC(=O)C1C[CH]C(C2CCC2)C1=O + hydrogen atom, [H] | 414.4 |
| C-H | NC(=O)C1CCC([C]2CCC2)C1=O + hydrogen atom, [H] | 407.3 |
| C-H | NC(=O)[C]1CCC(C2CCC2)C1=O + hydrogen atom, [H] | 362.2 |
| C-H | NC(=O)C1CC[C](C2CCC2)C1=O + hydrogen atom, [H] | 360.3 |
| C-C | NC(=O)C1CC[CH]C1=O + [CH]1CCC1 | 342.8 |
| C-C | N[C]=O + O=C1[CH]CCC1C1CCC1 | 339.6 |

NC(=O)C1CCCC1=O:

| bond | radicals formed | enthalpy of homolysis (kJ/mol) |
| --- | --- | --- |
| N-H | [NH]C(=O)C1CCCC1=O + hydrogen atom, [H] | 477.2 |
| C-N | amino radical, [NH2] + O=[C]C1CCCC1=O | 431.3 |
| C-H | NC(=O)C1[CH]CCC1=O + hydrogen atom, [H] | 417.0 |
| C-H | NC(=O)C1C[CH]CC1=O + hydrogen atom, [H] | 413.4 |
| C-H | NC(=O)C1CC[CH]C1=O + hydrogen atom, [H] | 381.7 |
| C-H | NC(=O)[C]1CCCC1=O + hydrogen atom, [H] | 362.9 |
| C-C | N[C]=O + O=C1[CH]CCC1 | 339.7 |

NC1CCC(C(F)(F)F)C1=O:

| bond | radicals formed | enthalpy of homolysis (kJ/mol) |
| --- | --- | --- |
| C-F | NC1CCC([C](F)F)C1=O + fluorine atom, [F] | 528.1 |
| N-H | [NH]C1CCC(C(F)(F)F)C1=O + hydrogen atom, [H] | 420.1 |
| C-H | NC1[CH]CC(C(F)(F)F)C1=O + hydrogen atom, [H] | 416.0 |
| C-H | NC1C[CH]C(C(F)(F)F)C1=O + hydrogen atom, [H] | 413.8 |
| C-H | NC1CC[C](C(F)(F)F)C1=O + hydrogen atom, [H] | 393.1 |
| C-C | NC1CC[CH]C1=O + F[C](F)F | 372.6 |
| C-N | amino radical, [NH2] + O=C1[CH]CCC1C(F)(F)F | 325.4 |
| C-H | N[C]1CCC(C(F)(F)F)C1=O + hydrogen atom, [H] | 305.2 |

NC1CCCC1=O:

| bond | radicals formed | enthalpy of homolysis (kJ/mol) |
| --- | --- | --- |
| N-H | [NH]C1CCCC1=O + hydrogen atom, [H] | 418.3 |
| C-H | NC1[CH]CCC1=O + hydrogen atom, [H] | 416.2 |
| C-H | NC1C[CH]CC1=O + hydrogen atom, [H] | 412.2 |
| C-H | NC1CC[CH]C1=O + hydrogen atom, [H] | 383.3 |
| C-N | amino radical, [NH2] + O=C1[CH]CCC1 | 328.9 |
| C-H | N[C]1CCCC1=O + hydrogen atom, [H] | 314.1 |

NCC1CCC(C(=O)O)C1=O:

| bond | radicals formed | enthalpy of homolysis (kJ/mol) |
| --- | --- | --- |
| O-H | NCC1CCC(C([O])=O)C1=O + hydrogen atom, [H] | 463.9 |
| C-O | NCC1CCC([C]=O)C1=O + hydroxyl radical, [OH] | 463.6 |
| N-H | [NH]CC1CCC(C(=O)O)C1=O + hydrogen atom, [H] | 418.5 |
| C-H | NCC1C[CH]C(C(=O)O)C1=O + hydrogen atom, [H] | 417.2 |
| C-H | NCC1[CH]CC(C(=O)O)C1=O + hydrogen atom, [H] | 413.0 |
| C-H | N[CH]C1CCC(C(=O)O)C1=O + hydrogen atom, [H] | 386.2 |
| C-H | NC[C]1CCC(C(=O)O)C1=O + hydrogen atom, [H] | 373.5 |
| C-N | amino radical, [NH2] + [CH2]C1CCC(C(=O)O)C1=O | 364.3 |
| C-H | NCC1CC[C](C(=O)O)C1=O + hydrogen atom, [H] | 361.9 |
| C-C | NCC1CC[CH]C1=O + O=[C]O | 348.2 |
| C-C | [CH2]N + O=C(O)C1CC[CH]C1=O | 312.3 |